## Bond dissociation enthalpies (calculated, isolated molecules, 298.15 K, ±2 kJ/mol)

### CC#Cc1ccc(C#N)cc1

{"bond": "C-H", "radicals_formed": "[CH2]C#Cc1ccc(C#N)cc1 + hydrogen atom, [H]", "bond_dissociation_enthalpy_kj_per_mol": 370.4}
{"bond": "C-H", "radicals_formed": "CC#Cc1[c]cc(C#N)cc1 + hydrogen atom, [H]", "bond_dissociation_enthalpy_kj_per_mol": 478.9}
{"bond": "C-H", "radicals_formed": "CC#Cc1c[c]c(C#N)cc1 + hydrogen atom, [H]", "bond_dissociation_enthalpy_kj_per_mol": 479.2}
{"bond": "C-C", "radicals_formed": "methyl radical, [CH3] + [C]#Cc1ccc(C#N)cc1", "bond_dissociation_enthalpy_kj_per_mol": 524.5}
{"bond": "C-C", "radicals_formed": "CC#Cc1cc[c]cc1 + [C]#N", "bond_dissociation_enthalpy_kj_per_mol": 560.6}
{"bond": "C-C", "radicals_formed": "[C]#CC + N#Cc1cc[c]cc1", "bond_dissociation_enthalpy_kj_per_mol": 585.5}

### CC#Cc1ccc(C(F)(F)F)cc1

{"bond": "C-H", "radicals_formed": "[CH2]C#Cc1ccc(C(F)(F)F)cc1 + hydrogen atom, [H]", "bond_dissociation_enthalpy_kj_per_mol": 371.0}
{"bond": "C-C", "radicals_formed": "CC#Cc1cc[c]cc1 + F[C](F)F", "bond_dissociation_enthalpy_kj_per_mol": 463.3}
{"bond": "C-H", "radicals_formed": "CC#Cc1c[c]c(C(F)(F)F)cc1 + hydrogen atom, [H]", "bond_dissociation_enthalpy_kj_per_mol": 477.8}
{"bond": "C-H", "radicals_formed": "CC#Cc1[c]cc(C(F)(F)F)cc1 + hydrogen atom, [H]", "bond_dissociation_enthalpy_kj_per_mol": 478.7}
{"bond": "C-F", "radicals_formed": "CC#Cc1ccc([C](F)F)cc1 + fluorine atom, [F]", "bond_dissociation_enthalpy_kj_per_mol": 493.5}
{"bond": "C-C", "radicals_formed": "methyl radical, [CH3] + [C]#Cc1ccc(C(F)(F)F)cc1", "bond_dissociation_enthalpy_kj_per_mol": 523.2}
{"bond": "C-C", "radicals_formed": "[C]#CC + FC(F)(F)c1cc[c]cc1", "bond_dissociation_enthalpy_kj_per_mol": 584.8}

### propynylbenzene, CC#Cc1ccccc1

{"bond": "C-H", "radicals_formed": "[CH2]C#Cc1ccccc1 + hydrogen atom, [H]", "bond_dissociation_enthalpy_kj_per_mol": 369.5}
{"bond": "C-H", "radicals_formed": "CC#Cc1c[c]ccc1 + hydrogen atom, [H]", "bond_dissociation_enthalpy_kj_per_mol": 471.5}
{"bond": "C-H", "radicals_formed": "CC#Cc1cc[c]cc1 + hydrogen atom, [H]", "bond_dissociation_enthalpy_kj_per_mol": 472.4}
{"bond": "C-H", "radicals_formed": "CC#Cc1[c]cccc1 + hydrogen atom, [H]", "bond_dissociation_enthalpy_kj_per_mol": 475.8}
{"bond": "C-C", "radicals_formed": "methyl radical, [CH3] + [C]#Cc1ccccc1", "bond_dissociation_enthalpy_kj_per_mol": 516.1}
{"bond": "C-C", "radicals_formed": "[C]#CC + phenyl radical, [c]1ccccc1", "bond_dissociation_enthalpy_kj_per_mol": 583.0}

### CC#Cc1ccncc1

{"bond": "C-H", "radicals_formed": "[CH2]C#Cc1ccncc1 + hydrogen atom, [H]", "bond_dissociation_enthalpy_kj_per_mol": 371.9}
{"bond": "C-H", "radicals_formed": "CC#Cc1c[c]ncc1 + hydrogen atom, [H]", "bond_dissociation_enthalpy_kj_per_mol": 449.6}
{"bond": "C-H", "radicals_formed": "CC#Cc1[c]cncc1 + hydrogen atom, [H]", "bond_dissociation_enthalpy_kj_per_mol": 478.1}
{"bond": "C-C", "radicals_formed": "methyl radical, [CH3] + [C]#Cc1ccncc1", "bond_dissociation_enthalpy_kj_per_mol": 527.0}
{"bond": "C-C", "radicals_formed": "[C]#CC + [c]1ccncc1", "bond_dissociation_enthalpy_kj_per_mol": 580.0}

### CC(=O)C#CCC(F)F

{"bond": "C-C", "radicals_formed": "[CH2]C#CC(C)=O + F[CH]F", "bond_dissociation_enthalpy_kj_per_mol": 341.5}
{"bond": "C-C", "radicals_formed": "methyl radical, [CH3] + O=[C]C#CCC(F)F", "bond_dissociation_enthalpy_kj_per_mol": 351.5}
{"bond": "C-H", "radicals_formed": "CC(=O)C#C[CH]C(F)F + hydrogen atom, [H]", "bond_dissociation_enthalpy_kj_per_mol": 376.4}
{"bond": "C-H", "radicals_formed": "[CH2]C(=O)C#CCC(F)F + hydrogen atom, [H]", "bond_dissociation_enthalpy_kj_per_mol": 401.7}
{"bond": "C-H", "radicals_formed": "CC(=O)C#CC[C](F)F + hydrogen atom, [H]", "bond_dissociation_enthalpy_kj_per_mol": 427.9}
{"bond": "C-C", "radicals_formed": "acetyl radical, C[C]=O + [C]#CCC(F)F", "bond_dissociation_enthalpy_kj_per_mol": 483.4}
{"bond": "C-F", "radicals_formed": "CC(=O)C#CC[CH]F + fluorine atom, [F]", "bond_dissociation_enthalpy_kj_per_mol": 506.5}
{"bond": "C-C", "radicals_formed": "[C]#CC(C)=O + [CH2]C(F)F", "bond_dissociation_enthalpy_kj_per_mol": 523.1}

### CC(=O)C#CCN

{"bond": "C-N", "radicals_formed": "[CH2]C#CC(C)=O + amino radical, [NH2]", "bond_dissociation_enthalpy_kj_per_mol": 304.6}
{"bond": "C-H", "radicals_formed": "CC(=O)C#C[CH]N + hydrogen atom, [H]", "bond_dissociation_enthalpy_kj_per_mol": 325.8}
{"bond": "C-C", "radicals_formed": "methyl radical, [CH3] + NCC#C[C]=O", "bond_dissociation_enthalpy_kj_per_mol": 349.8}
{"bond": "C-H", "radicals_formed": "[CH2]C(=O)C#CCN + hydrogen atom, [H]", "bond_dissociation_enthalpy_kj_per_mol": 402.1}
{"bond": "N-H", "radicals_formed": "CC(=O)C#CC[NH] + hydrogen atom, [H]", "bond_dissociation_enthalpy_kj_per_mol": 425.8}
{"bond": "C-C", "radicals_formed": "acetyl radical, C[C]=O + [C]#CCN", "bond_dissociation_enthalpy_kj_per_mol": 482.1}
{"bond": "C-C", "radicals_formed": "[C]#CC(C)=O + [CH2]N", "bond_dissociation_enthalpy_kj_per_mol": 488.7}

### CC(=O)C#CCc1ccc(N)cc1

{"bond": "C-H", "radicals_formed": "CC(=O)C#C[CH]c1ccc(N)cc1 + hydrogen atom, [H]", "bond_dissociation_enthalpy_kj_per_mol": 317.5}
{"bond": "C-C", "radicals_formed": "methyl radical, [CH3] + Nc1ccc(CC#C[C]=O)cc1", "bond_dissociation_enthalpy_kj_per_mol": 349.3}
{"bond": "N-H", "radicals_formed": "CC(=O)C#CCc1ccc([NH])cc1 + hydrogen atom, [H]", "bond_dissociation_enthalpy_kj_per_mol": 377.8}
{"bond": "C-C", "radicals_formed": "[CH2]C#CC(C)=O + Nc1cc[c]cc1", "bond_dissociation_enthalpy_kj_per_mol": 380.0}
{"bond": "C-H", "radicals_formed": "[CH2]C(=O)C#CCc1ccc(N)cc1 + hydrogen atom, [H]", "bond_dissociation_enthalpy_kj_per_mol": 401.8}
{"bond": "C-N", "radicals_formed": "CC(=O)C#CCc1cc[c]cc1 + amino radical, [NH2]", "bond_dissociation_enthalpy_kj_per_mol": 435.4}
{"bond": "C-C", "radicals_formed": "[C]#CC(C)=O + [CH2]c1ccc(N)cc1", "bond_dissociation_enthalpy_kj_per_mol": 465.1}
{"bond": "C-H", "radicals_formed": "CC(=O)C#CCc1[c]cc(N)cc1 + hydrogen atom, [H]", "bond_dissociation_enthalpy_kj_per_mol": 471.3}
{"bond": "C-H", "radicals_formed": "CC(=O)C#CCc1c[c]c(N)cc1 + hydrogen atom, [H]", "bond_dissociation_enthalpy_kj_per_mol": 473.1}
{"bond": "C-C", "radicals_formed": "acetyl radical, C[C]=O + [C]#CCc1ccc(N)cc1", "bond_dissociation_enthalpy_kj_per_mol": 485.0}

### CC(=O)CC#CCC(N)=O

{"bond": "C-C", "radicals_formed": "acetyl radical, C[C]=O + [CH2]C#CCC(N)=O", "bond_dissociation_enthalpy_kj_per_mol": 309.4}
{"bond": "C-C", "radicals_formed": "[CH2]C#CCC(C)=O + N[C]=O", "bond_dissociation_enthalpy_kj_per_mol": 330.7}
{"bond": "C-H", "radicals_formed": "CC(=O)[CH]C#CCC(N)=O + hydrogen atom, [H]", "bond_dissociation_enthalpy_kj_per_mol": 350.3}
{"bond": "C-C", "radicals_formed": "methyl radical, [CH3] + NC(=O)CC#CC[C]=O", "bond_dissociation_enthalpy_kj_per_mol": 362.6}
{"bond": "C-H", "radicals_formed": "CC(=O)CC#C[CH]C(N)=O + hydrogen atom, [H]", "bond_dissociation_enthalpy_kj_per_mol": 362.7}
{"bond": "C-H", "radicals_formed": "[CH2]C(=O)CC#CCC(N)=O + hydrogen atom, [H]", "bond_dissociation_enthalpy_kj_per_mol": 403.3}
{"bond": "C-N", "radicals_formed": "CC(=O)CC#CC[C]=O + amino radical, [NH2]", "bond_dissociation_enthalpy_kj_per_mol": 431.4}
{"bond": "N-H", "radicals_formed": "CC(=O)CC#CCC([NH])=O + hydrogen atom, [H]", "bond_dissociation_enthalpy_kj_per_mol": 485.5}
{"bond": "C-C", "radicals_formed": "[CH2]C(C)=O + [C]#CCC(N)=O", "bond_dissociation_enthalpy_kj_per_mol": 506.2}
{"bond": "C-C", "radicals_formed": "[C]#CCC(C)=O + [CH2]C(N)=O", "bond_dissociation_enthalpy_kj_per_mol": 522.6}